Acidities of CC(C)c1cn[nH]c1, calculated (gas phase, 298.15 K, ±0.5 kcal/mol):

ion formed: atom; deprotonation enthalpy (kcal/mol)
- CC(C)c1cn[n-]c1: N; 354.5